## Calculated tautomers (gas phase, 298.15 K, ±0.02 eV)

tautomer A: tautomer B, ΔH (A to B) (eV), ΔG (A to B) (eV)
COCC(Cl)=C(O)NCC(C)(C)C: COCC(Cl)C(=O)NCC(C)(C)C, -1.026, -1.022
COCC(Cl)C(O)=NCC(C)(C)C: COCC(Cl)C(=O)NCC(C)(C)C, -0.650, -0.642
C#CN1CCC(N)C=C1O: C#CN1CCC(N)CC1=O, -0.830, -0.808